# Calculated heats of reaction (isolated molecules, 298.15 K, ±0.8 kcal/mol)

reaction,ΔH (kcal/mol),Gibbs energy of reaction (kcal/mol)
C#Cc1cccc(S(C)(=O)=O)c1 + ClCl (chlorine) → C#Cc1cccc(S(C)(=O)=O)c1Cl + Cl (hydrogen chloride),-24.5,-23.6
C#Cc1cccc(S(C)(=O)=O)c1 + [H][H] (hydrogen) → C=Cc1cccc(S(C)(=O)=O)c1,-41.6,-32.9
C#Cc1cccc(S(C)(=O)=O)c1 + C (methane) → C#C (acetylene) + Cc1cccc(S(C)(=O)=O)c1,7.0,6.3
C#Cc1cccc(S(C)(=O)=O)c1 + ClCl (chlorine) → C#Cc1cccc(S(=O)(=O)CCl)c1 + Cl (hydrogen chloride),-23.1,-22.4
C#Cc1cccc(S(C)(=O)=O)c1 + O[N+](=O)[O-] (nitric acid) → C#Cc1cccc(S(C)(=O)=O)c1[N+](=O)[O-] + O (water),-20.5,-18.8
C#Cc1cccc(S(C)(=O)=O)c1 + O[N+](=O)[O-] (nitric acid) → C#Cc1cc([N+](=O)[O-])cc(S(C)(=O)=O)c1 + O (water),-27.3,-25.9
C#Cc1cccc(S(C)(=O)=O)c1 + ClCl (chlorine) → C#Cc1ccc(Cl)c(S(C)(=O)=O)c1 + Cl (hydrogen chloride),-25.3,-24.6